Relaxed molecules: calculated positions (Å); atoms in the order of the SMILES, hydrogens last

atom	x (Å)	y (Å)	z (Å)
C1	1.871	-0.771	-1.306
O2	2.515	-1.159	-0.111
C3	2.083	-0.427	1.014
C4	0.641	-0.657	1.370
C5	-0.052	0.330	2.255
C6	-0.424	0.252	0.794
C7	-1.713	-0.333	0.403
C8	-2.410	-0.019	-0.700
Si9	-1.909	1.244	-1.967
H10	2.378	-1.285	-2.118
H11	0.816	-1.048	-1.310
H12	1.950	0.311	-1.462
H13	2.245	0.648	0.854
H14	2.725	-0.749	1.833
H15	0.361	-1.696	1.489
H16	0.506	1.198	2.574
H17	-0.769	-0.043	2.971
H18	-0.055	1.059	0.174
H19	-2.097	-1.093	1.080
H20	-3.341	-0.555	-0.860
H21	-1.440	2.491	-1.329
H22	-3.069	1.554	-2.825
H23	-0.814	0.744	-2.827

Bonds of each atom but hydrogen, with their lengths:
C1: O2 1.412, H10 1.087, H11 1.091, H12 1.096
O2: C1 1.412, C3 1.410
C3: O2 1.410, C4 1.503, H13 1.099, H14 1.089
C4: C3 1.503, C5 1.496, C6 1.514, H15 1.083
C5: C4 1.496, C6 1.510, H16 1.080, H17 1.080
C6: C4 1.514, C5 1.510, C7 1.469, H18 1.083
C7: C6 1.469, C8 1.342, H19 1.088
C8: C7 1.342, Si9 1.858, H20 1.086
Si9: C8 1.858, H21 1.477, H22 1.476, H23 1.479

Double bond: C7=C8

SMILES: COC[C@H]1C[C@@H]1/C=C\[SiH3]

---

atom	x (Å)	y (Å)	z (Å)
C1	0.247	0.844	-2.178
N2	-0.068	0.823	-0.756
C3	-1.217	1.685	-0.513
C4	-0.351	-0.525	-0.297
C5	0.764	-1.515	-0.638
O6	0.678	-2.548	0.348
C7	0.035	-2.086	1.455
O8	-0.118	-2.763	2.429
C9	-0.394	-0.657	1.226
Si10	0.829	0.501	2.107
H11	-0.576	0.446	-2.789
H12	1.145	0.264	-2.380
H13	0.434	1.871	-2.485
H14	-2.099	1.353	-1.080
H15	-1.470	1.694	0.544
H16	-0.973	2.702	-0.813
H17	-1.296	-0.895	-0.731
H18	1.739	-1.032	-0.568
H19	0.655	-1.984	-1.612
H20	-1.379	-0.520	1.668
H21	0.393	1.902	1.995
H22	2.179	0.330	1.541
H23	0.842	0.110	3.528

Bonds of each atom but hydrogen, with their lengths:
C1: N2 1.457, H11 1.100, H12 1.088, H13 1.088
N2: C1 1.457, C3 1.457, C4 1.452
C3: N2 1.457, H14 1.100, H15 1.087, H16 1.088
C4: N2 1.452, C5 1.530, C9 1.529, H17 1.104
C5: C4 1.530, O6 1.431, H18 1.090, H19 1.087
O6: C5 1.431, C7 1.361
C7: O6 1.361, O8 1.196, C9 1.509
O8: C7 1.196
C9: C4 1.529, C7 1.509, Si10 1.901, H20 1.088
Si10: C9 1.901, H21 1.472, H22 1.474, H23 1.474

Double bond: C7=O8

SMILES: CN(C)[C@H]1COC(=O)[C@H]1[SiH3]

---

atom	x (Å)	y (Å)	z (Å)
C1	-0.373	-1.786	-2.290
C2	-1.324	-1.121	-1.634
C3	-1.040	-0.048	-0.626
O4	-1.615	-0.408	0.630
C5	-0.930	-1.463	1.289
C6	0.416	-1.037	1.782
C7	1.550	-1.662	1.438
C8	2.842	-1.284	1.906
C9	3.950	-0.985	2.286
C10	5.281	-0.616	2.757
C11	-1.585	1.341	-0.999
C12	-1.161	2.331	0.084
C13	-3.109	1.325	-1.106
C14	-0.977	1.769	-2.332
H15	0.674	-1.562	-2.126
H16	-0.612	-2.556	-3.008
H17	-2.369	-1.365	-1.796
H18	0.048	0.045	-0.516
H19	-1.572	-1.735	2.126
H20	-0.830	-2.334	0.634
H21	0.450	-0.176	2.440
H22	1.501	-2.512	0.766
H23	6.012	-0.699	1.955
H24	5.289	0.410	3.122
H25	5.593	-1.269	3.571
H26	-0.076	2.339	0.197
H27	-1.603	2.073	1.044
H28	-1.480	3.338	-0.185
H29	-3.559	0.982	-0.176
H30	-3.448	0.677	-1.915
H31	-3.472	2.332	-1.315
H32	0.113	1.773	-2.283
H33	-1.277	1.105	-3.142
H34	-1.305	2.779	-2.580

Bonds of each atom but hydrogen, with their lengths:
C1: C2 1.333, H15 1.083, H16 1.080
C2: C1 1.333, C3 1.499, H17 1.085
C3: C2 1.499, O4 1.428, C11 1.538, H18 1.097
O4: C3 1.428, C5 1.420
C5: O4 1.420, C6 1.495, H19 1.089, H20 1.094
C6: C5 1.495, C7 1.340, H21 1.084
C7: C6 1.340, C8 1.425, H22 1.085
C8: C7 1.425, C9 1.209
C9: C8 1.209, C10 1.459
C10: C9 1.459, H23 1.088, H24 1.089, H25 1.089
C11: C3 1.538, C12 1.527, C13 1.528, C14 1.526
C12: C11 1.527, H26 1.091, H27 1.088, H28 1.090
C13: C11 1.528, H29 1.089, H30 1.091, H31 1.091
C14: C11 1.526, H32 1.091, H33 1.089, H34 1.090

Double bonds: C1=C2, C6=C7
Triple bond: C8#C9

SMILES: C=C[C@H](OC/C=C/C#CC)C(C)(C)C

---

atom	x (Å)	y (Å)	z (Å)
C1	-3.033	0.248	2.075
C2	-3.928	0.318	0.864
O3	-5.138	0.280	0.963
C4	-3.314	0.432	-0.479
C5	-1.992	0.442	-0.712
C6	-1.468	0.578	-2.071
N7	-0.245	0.521	-2.442
C8	0.762	0.186	-1.512
C9	1.830	1.062	-1.333
C10	2.857	0.736	-0.456
C11	2.866	-0.477	0.233
C12	4.005	-0.843	1.142
C13	1.806	-1.356	0.022
C14	0.762	-1.035	-0.837
H15	-2.397	1.132	2.132
H16	-3.652	0.184	2.963
H17	-2.380	-0.623	2.019
H18	-4.022	0.501	-1.297
H19	-1.282	0.367	0.101
H20	-2.203	0.785	-2.844
H21	1.841	1.996	-1.877
H22	3.671	1.435	-0.312
H23	3.651	-1.395	2.012
H24	4.528	0.045	1.492
H25	4.729	-1.473	0.625
H26	1.795	-2.310	0.536
H27	-0.046	-1.735	-1.004

Bonds of each atom but hydrogen, with their lengths:
C1: C2 1.507, H15 1.091, H16 1.084, H17 1.090
C2: C1 1.507, O3 1.215, C4 1.481
O3: C2 1.215
C4: C2 1.481, C5 1.342, H18 1.084
C5: C4 1.342, C6 1.463, H19 1.082
C6: C5 1.463, N7 1.279, H20 1.087
N7: C6 1.279, C8 1.411
C8: N7 1.411, C9 1.393, C14 1.395
C9: C8 1.393, C10 1.389, H21 1.081
C10: C9 1.389, C11 1.395, H22 1.083
C11: C10 1.395, C12 1.503, C13 1.393
C12: C11 1.503, H23 1.089, H24 1.088, H25 1.090
C13: C11 1.393, C14 1.390, H26 1.084
C14: C8 1.395, C13 1.390, H27 1.082

Double bonds: C2=O3, C4=C5, C6=N7
Aromatic bonds: C8:C9, C8:C14, C9:C10, C10:C11, C11:C13, C13:C14

SMILES: CC(=O)/C=C/C=N\c1ccc(C)cc1